Deprotonation enthalpies of COCNC(=O)OCCO (calculated, gas phase, 298.15 K, ±0.5 kcal/mol)

ion formed	atom	deprotonation enthalpy (kcal/mol)
COC[N-]C(=O)OCCO	N	348.6
COCNC(=O)OCC[O-]	O	367.9